# Conformers, computed (gas phase, atoms numbered as in the SMILES, hydrogens last, ±0.4 kJ/mol)

## ClCCSSCc1cccs1

conformer	shape	energy above the lowest (kJ/mol)
1	Cl1-C2-C3-S4 179°; C2-C3-S4-S5 -63°; C3-S4-S5-C6 -87°; S4-S5-C6-C7 60°; S5-C6-C7-C8 -106°	0.0
2	Cl1-C2-C3-S4 -65°; C2-C3-S4-S5 -60°; C3-S4-S5-C6 -88°; S4-S5-C6-C7 59°; S5-C6-C7-C8 -104°	4.2
3	Cl1-C2-C3-S4 -177°; C2-C3-S4-S5 -80°; C3-S4-S5-C6 106°; S4-S5-C6-C7 -67°; S5-C6-C7-C8 104°	4.5
4	Cl1-C2-C3-S4 -64°; C2-C3-S4-S5 -88°; C3-S4-S5-C6 104°; S4-S5-C6-C7 -67°; S5-C6-C7-C8 106°	6.1
5	Cl1-C2-C3-S4 179°; C2-C3-S4-S5 -71°; C3-S4-S5-C6 -87°; S4-S5-C6-C7 -62°; S5-C6-C7-C8 100°	9.8

## ClCSSCCc1ccccc1

conformer	shape	energy above the lowest (kJ/mol)
1	Cl1-C2-S3-S4 -79°; C2-S3-S4-C5 88°; S3-S4-C5-C6 59°; S4-C5-C6-C7 179°; C5-C6-C7-C8 82°	0.0
2	Cl1-C2-S3-S4 -69°; C2-S3-S4-C5 -90°; S3-S4-C5-C6 114°; S4-C5-C6-C7 -67°; C5-C6-C7-C8 104°	0.3
3	Cl1-C2-S3-S4 -76°; C2-S3-S4-C5 90°; S3-S4-C5-C6 60°; S4-C5-C6-C7 62°; C5-C6-C7-C8 -101°	1.5
4	Cl1-C2-S3-S4 75°; C2-S3-S4-C5 -91°; S3-S4-C5-C6 -174°; S4-C5-C6-C7 180°; C5-C6-C7-C8 87°	4.5
5	Cl1-C2-S3-S4 75°; C2-S3-S4-C5 -93°; S3-S4-C5-C6 177°; S4-C5-C6-C7 -65°; C5-C6-C7-C8 111°	5.4

## ClCSSCOc1ccccc1

conformer	shape	energy above the lowest (kJ/mol)
1	Cl1-C2-S3-S4 -70°; C2-S3-S4-C5 -86°; S3-S4-C5-O6 65°; S4-C5-O6-C7 71°; C5-O6-C7-C8 4°	0.0
2	Cl1-C2-S3-S4 174°; C2-S3-S4-C5 85°; S3-S4-C5-O6 -66°; S4-C5-O6-C7 -72°; C5-O6-C7-C8 -4°	2.4
3	Cl1-C2-S3-S4 -73°; C2-S3-S4-C5 94°; S3-S4-C5-O6 72°; S4-C5-O6-C7 72°; C5-O6-C7-C8 -177°	2.8
4	Cl1-C2-S3-S4 -70°; C2-S3-S4-C5 95°; S3-S4-C5-O6 177°; S4-C5-O6-C7 83°; C5-O6-C7-C8 -6°	5.3
5	Cl1-C2-S3-S4 -72°; C2-S3-S4-C5 -85°; S3-S4-C5-O6 72°; S4-C5-O6-C7 -178°; C5-O6-C7-C8 -4°	5.4

## ClCSSCc1cccs1

conformer	shape	energy above the lowest (kJ/mol)
1	Cl1-C2-S3-S4 71°; C2-S3-S4-C5 89°; S3-S4-C5-C6 -59°; S4-C5-C6-C7 102°	0.0
2	Cl1-C2-S3-S4 76°; C2-S3-S4-C5 -88°; S3-S4-C5-C6 -55°; S4-C5-C6-C7 100°	1.9
3	Cl1-C2-S3-S4 -76°; C2-S3-S4-C5 89°; S3-S4-C5-C6 174°; S4-C5-C6-C7 95°	4.6
4	Cl1-C2-S3-S4 -73°; C2-S3-S4-C5 92°; S3-S4-C5-C6 -179°; S4-C5-C6-C7 -92°	4.8
5	Cl1-C2-S3-S4 -75°; C2-S3-S4-C5 89°; S3-S4-C5-C6 54°; S4-C5-C6-C7 72°	5.2